# Vibrations, computed (gas phase, harmonic)

## CCc1cccc(SC)c1, C9H12S

Harmonic vibrations (cm^-1): 31, 41, 128, 175, 178, 230, 254, 280, 315, 399, 428, 447, 521, 600, 690, 710, 749, 789, 794, 853, 894, 900, 976, 986, 987, 994, 1014, 1073, 1093, 1113, 1133, 1192, 1242, 1272, 1319, 1342, 1360, 1361, 1412, 1455, 1477, 1495, 1496, 1504, 1513, 1519, 1620, 1644, 3037, 3043, 3045, 3084, 3117, 3119, 3135, 3147, 3159, 3173, 3192, 3216
Zero-point energy: 116.5 kcal/mol
Entropy at 298.15 K (vibrations below 60 cm^-1 counted as 60): 422.2 J/(mol K)
Rotational constants (GHz): 2.389, 0.641, 0.531

## C=C(C)/C(O)=C\C(=O)CCc1ccccc1, C14H16O2

Harmonic vibrations (cm^-1): 14, 20, 39, 54, 88, 123, 155, 161, 182, 216, 244, 254, 311, 336, 360, 386, 412, 453, 479, 498, 542, 586, 598, 629, 658, 679, 712, 747, 761, 771, 783, 848, 860, 896, 929, 932, 958, 966, 984, 988, 1004, 1019, 1033, 1038, 1051, 1072, 1090, 1113, 1170, 1185, 1199, 1214, 1227, 1236, 1253, 1327, 1335, 1359, 1370, 1391, 1410, 1436, 1452, 1462, 1484, 1485, 1491, 1504, 1533, 1632, 1653, 1655, 1690, 1742, 3026, 3042, 3055, 3078, 3113, 3116, 3144, 3146, 3162, 3178, 3186, 3188, 3197, 3206, 3238, 3805
Zero-point energy: 167.0 kcal/mol
Entropy at 298.15 K (vibrations below 60 cm^-1 counted as 60): 527.9 J/(mol K)
Rotational constants (GHz): 0.894, 0.307, 0.275

## O=[N+]([O-])c1ccc([SiH2]OCBr)cc1, C7H8BrNO3Si

Harmonic vibrations (cm^-1): 14, 29, 51, 55, 83, 122, 163, 223, 275, 285, 325, 373, 405, 484, 520, 523, 600, 629, 653, 700, 733, 754, 758, 762, 861, 864, 867, 898, 951, 968, 990, 1002, 1037, 1117, 1126, 1140, 1165, 1208, 1273, 1304, 1333, 1345, 1386, 1412, 1514, 1524, 1583, 1635, 1645, 2279, 2293, 3084, 3177, 3180, 3185, 3234, 3235
Zero-point energy: 90.5 kcal/mol
Entropy at 298.15 K (vibrations below 60 cm^-1 counted as 60): 490.8 J/(mol K)
Rotational constants (GHz): 1.021, 0.231, 0.203

## FC(F)(F)C/C=N\CCl, C4H5ClF3N

Harmonic vibrations (cm^-1): 29, 64, 87, 152, 186, 303, 357, 381, 464, 541, 545, 600, 681, 732, 828, 875, 972, 993, 999, 1082, 1150, 1192, 1226, 1291, 1306, 1328, 1381, 1436, 1452, 1515, 1717, 3071, 3081, 3131, 3141, 3173
Zero-point energy: 59.3 kcal/mol
Entropy at 298.15 K (vibrations below 60 cm^-1 counted as 60): 402.3 J/(mol K)
Rotational constants (GHz): 2.710, 0.643, 0.592

## O=C(OCCl)c1c([P@@](CCl)C/C=N\O)nnc2c(F)nsc12, C10H8Cl2FN4O3PS

Harmonic vibrations (cm^-1): 15, 27, 34, 44, 49, 74, 84, 94, 97, 123, 125, 144, 188, 200, 205, 214, 255, 269, 305, 318, 323, 342, 355, 381, 413, 427, 455, 489, 515, 537, 568, 577, 620, 641, 664, 692, 697, 724, 757, 763, 772, 783, 809, 822, 831, 861, 882, 912, 924, 928, 1028, 1032, 1043, 1105, 1127, 1130, 1141, 1206, 1218, 1234, 1254, 1271, 1299, 1339, 1372, 1388, 1398, 1441, 1453, 1460, 1487, 1532, 1568, 1604, 1700, 1799, 3083, 3110, 3128, 3146, 3170, 3184, 3212, 3841
Zero-point energy: 118.4 kcal/mol
Entropy at 298.15 K (vibrations below 60 cm^-1 counted as 60): 649.2 J/(mol K)
Rotational constants (GHz): 0.249, 0.150, 0.109

## NC(=O)C(=O)CC(=O)[SiH3], C4H7NO3Si

Harmonic vibrations (cm^-1): 43, 65, 80, 126, 187, 198, 266, 349, 368, 388, 415, 451, 529, 563, 630, 640, 656, 722, 742, 815, 918, 943, 950, 970, 1053, 1100, 1148, 1220, 1263, 1417, 1450, 1607, 1700, 1763, 1782, 2251, 2272, 2300, 3064, 3142, 3592, 3735
Zero-point energy: 68.4 kcal/mol
Entropy at 298.15 K (vibrations below 60 cm^-1 counted as 60): 422.0 J/(mol K)
Rotational constants (GHz): 2.253, 0.989, 0.788